**Deprotonation enthalpies, calculated (isolated molecules, 298.15 K, ±1.9 kJ/mol)**

CC(N)CN

| ion formed | atom | deprotonation enthalpy (kJ/mol) |
| --- | --- | --- |
| CC([NH-])CN | N | 1631 |
| CC(N)C[NH-] | N | 1639 |

NCNS(=O)(=O)CCO

| ion formed | atom | deprotonation enthalpy (kJ/mol) |
| --- | --- | --- |
| NC[N-]S(=O)(=O)CCO | N | 1407 |
| NCNS(=O)(=O)[CH-]CO | C | 1513 |

COC1CCCC(C)N1

| ion formed | atom | deprotonation enthalpy (kJ/mol) |
| --- | --- | --- |
| COC1CCCC(C)[N-]1 | N | 1598 |

NC(=O)C1CCSC1

| ion formed | atom | deprotonation enthalpy (kJ/mol) |
| --- | --- | --- |
| [NH-]C(=O)C1CCSC1 | N | 1483 |
| NC(=O)[C-]1CCSC1 | C | 1539 |

c1nc2c(o1)CCN2

| ion formed | atom | deprotonation enthalpy (kJ/mol) |
| --- | --- | --- |
| c1nc2c(o1)CC[N-]2 | N | 1527 |

O=CN1CCN(O)CC1

| ion formed | atom | deprotonation enthalpy (kJ/mol) |
| --- | --- | --- |
| O=CN1CCN([O-])CC1 | O | 1531 |

C=CC(Cl)OC(C)=O

| ion formed | atom | deprotonation enthalpy (kJ/mol) |
| --- | --- | --- |
| C=CC(Cl)OC([CH2-])=O | C | 1501 |